Relaxed molecules, computed positions (Å). Atoms in the order of the SMILES, hydrogens last

{"atoms": ["O", "C", "C", "C", "O", "F", "C", "C", "C", "C", "C", "O", "H", "H", "H", "H", "H", "H", "H"],
 "positions": [[-1.641, 0.098, 2.288], [-0.927, -0.102, 1.288], [0.355, -0.73, 1.381], [0.766, -1.099, 2.625], [0.101, -0.932, 3.717], [1.927, -1.68, 2.813], [-1.472, 0.309, -0.066], [-0.459, 0.462, -1.134], [-0.138, -0.267, -2.233], [0.984, 0.386, -2.84], [1.257, 1.457, -2.06], [0.389, 1.523, -1.014], [0.981, -0.901, 0.523], [-0.761, -0.478, 3.403], [-2.188, -0.458, -0.365], [-2.034, 1.231, 0.084], [-0.64, -1.157, -2.569], [1.509, 0.097, -3.733], [1.991, 2.24, -2.109]]}

Bonds of each atom but hydrogen, with their lengths:
O1: C2 1.245
C2: O1 1.245, C3 1.431, C7 1.516
C3: C2 1.431, C4 1.361, H13 1.076
C4: C3 1.361, O5 1.289, F6 1.312
O5: C4 1.289, H14 1.024
F6: C4 1.312
C7: C2 1.516, C8 1.480, H15 1.091, H16 1.090
C8: C7 1.480, C9 1.357, O12 1.364
C9: C8 1.357, C10 1.433, H17 1.076
C10: C9 1.433, C11 1.353, H18 1.075
C11: C10 1.353, O12 1.361, H19 1.074
O12: C8 1.364, C11 1.361

Double bonds: O1=C2, C3=C4
Aromatic bonds: C8:C9, C8:O12, C9:C10, C10:C11, C11:O12

SMILES: O=C(/C=C(\O)F)Cc1ccco1

---

{"atoms": ["C", "S", "O", "C", "C", "O", "C", "O", "C", "F", "F", "F", "H", "H", "H", "H", "H", "H", "H"],
 "positions": [[2.073, 0.091, 1.304], [0.941, 1.477, 1.266], [0.956, 1.999, -0.131], [-0.619, 0.557, 1.474], [-0.777, -0.582, 0.491], [-0.484, -1.711, 0.802], [-1.326, -0.234, -0.902], [-1.378, 1.13, -1.154], [-0.548, -0.98, -1.99], [-0.933, -0.577, -3.196], [-0.739, -2.295, -1.921], [0.768, -0.749, -1.888], [1.961, -0.438, 2.249], [1.883, -0.571, 0.462], [3.068, 0.523, 1.229], [-0.608, 0.154, 2.485], [-1.396, 1.31, 1.359], [-2.346, -0.623, -0.945], [-0.495, 1.519, -0.995]]}

Bonds of each atom but hydrogen, with their lengths:
C1: S2 1.790, H13 1.089, H14 1.088, H15 1.087
S2: C1 1.790, O3 1.491, C4 1.823
O3: S2 1.491
C4: S2 1.823, C5 1.513, H16 1.088, H17 1.088
C5: C4 1.513, O6 1.207, C7 1.537
O6: C5 1.207
C7: C5 1.537, O8 1.388, C9 1.532, H18 1.093
O8: C7 1.388, H19 0.978
C9: C7 1.532, F10 1.329, F11 1.331, F12 1.340
F10: C9 1.329
F11: C9 1.331
F12: C9 1.340

Double bonds: S2=O3, C5=O6

SMILES: C[S@@](=O)CC(=O)[C@@H](O)C(F)(F)F

---

{"atoms": ["C", "S", "C", "C", "O", "N", "C", "O", "C", "C", "O", "H", "H", "H", "H", "H", "H", "H", "H", "H"],
 "positions": [[1.287, -1.956, 0.85], [2.404, -0.551, 0.695], [1.328, 0.795, 1.15], [0.25, 0.553, 2.234], [0.24, 0.194, 3.374], [-0.74, 0.937, 1.358], [0.135, 1.226, 0.253], [-0.041, 0.381, -0.873], [-1.2, 0.592, -1.538], [-1.31, -0.303, -2.731], [-2.018, 1.4, -1.177], [0.474, -1.89, 0.134], [0.904, -2.026, 1.865], [1.888, -2.837, 0.634], [1.969, 1.636, 1.407], [-1.71, 1.171, 1.493], [0.121, 2.261, -0.079], [-0.455, -0.148, -3.386], [-2.234, -0.094, -3.255], [-1.291, -1.342, -2.406]]}

Bonds of each atom but hydrogen, with their lengths:
C1: S2 1.802, H12 1.085, H13 1.087, H14 1.088
S2: C1 1.802, C3 1.782
C3: S2 1.782, C4 1.548, C7 1.554, H15 1.088
C4: C3 1.548, O5 1.195, N6 1.377
O5: C4 1.195
N6: C4 1.377, C7 1.439, H16 1.007
C7: C3 1.554, N6 1.439, O8 1.419, H17 1.087
O8: C7 1.419, C9 1.353
C9: O8 1.353, C10 1.495, O11 1.205
C10: C9 1.495, H18 1.088, H19 1.083, H20 1.089
O11: C9 1.205

Double bonds: C4=O5, C9=O11

SMILES: CS[C@@H]1C(=O)N[C@@H]1OC(C)=O

---

{"atoms": ["C", "O", "C", "O", "Si", "C", "C", "C", "C", "C", "C", "C", "H", "H", "H", "H", "H", "H", "H", "H", "H", "H", "H", "H", "H", "H"],
 "positions": [[-2.326, -1.892, 0.17], [-1.468, -0.895, -0.354], [-0.119, -1.295, -0.492], [0.445, -1.631, 0.76], [0.134, -2.851, -1.581], [0.592, -0.084, -1.116], [0.641, 1.096, -0.186], [1.769, 1.319, 0.606], [1.813, 2.385, 1.502], [0.727, 3.243, 1.612], [-0.403, 3.03, 0.826], [-0.446, 1.965, -0.062], [-3.286, -1.414, 0.347], [-1.939, -2.296, 1.104], [-2.467, -2.709, -0.544], [0.534, -0.815, 1.268], [-0.653, -2.695, -2.82], [1.568, -2.937, -1.915], [-0.283, -4.078, -0.878], [0.065, 0.175, -2.036], [1.608, -0.383, -1.38], [2.621, 0.656, 0.514], [2.696, 2.545, 2.105], [0.76, 4.073, 2.303], [-1.251, 3.695, 0.908], [-1.328, 1.791, -0.662]]}

Bonds of each atom but hydrogen, with their lengths:
C1: O2 1.416, H13 1.087, H14 1.089, H15 1.094
O2: C1 1.416, C3 1.414
C3: O2 1.414, O4 1.414, Si5 1.916, C6 1.537
O4: C3 1.414, H16 0.965
Si5: C3 1.916, H17 1.476, H18 1.475, H19 1.474
C6: C3 1.537, C7 1.503, H20 1.091, H21 1.091
C7: C6 1.503, C8 1.396, C12 1.397
C8: C7 1.396, C9 1.393, H22 1.083
C9: C8 1.393, C10 1.388, H23 1.081
C10: C9 1.388, C11 1.393, H24 1.080
C11: C10 1.393, C12 1.387, H25 1.081
C12: C7 1.397, C11 1.387, H26 1.081

Aromatic bonds: C7:C8, C7:C12, C8:C9, C9:C10, C10:C11, C11:C12

SMILES: CO[C@@](O)([SiH3])Cc1ccccc1

---

{"atoms": ["O", "C", "C", "C", "O", "C", "O", "C", "C", "C", "C", "C", "F", "C", "C", "H", "H", "H", "H", "H", "H", "H", "H", "H", "H", "H", "H", "H", "H", "H"],
 "positions": [[-2.252, -1.206, -0.695], [-3.111, -0.108, -0.958], [-3.443, 0.693, 0.292], [-2.264, 1.493, 0.803], [-1.216, 0.581, 1.138], [0.012, 1.207, 1.395], [0.54, 1.861, 0.278], [0.767, 1.005, -0.842], [1.71, -0.128, -0.543], [2.994, 0.138, -0.063], [3.874, -0.895, 0.225], [3.449, -2.198, 0.02], [4.296, -3.202, 0.3], [2.188, -2.5, -0.454], [1.316, -1.45, -0.733], [-1.646, -0.912, -0.006], [-2.661, 0.559, -1.706], [-4.02, -0.52, -1.393], [-3.798, 0.015, 1.069], [-4.251, 1.391, 0.065], [-1.91, 2.184, 0.035], [-2.53, 2.073, 1.693], [-0.1, 1.982, 2.155], [0.672, 0.412, 1.742], [-0.18, 0.605, -1.213], [1.182, 1.663, -1.602], [3.3, 1.165, 0.092], [4.87, -0.71, 0.597], [1.898, -3.531, -0.592], [0.32, -1.665, -1.098]]}

Bonds of each atom but hydrogen, with their lengths:
O1: C2 1.419, H16 0.964
C2: O1 1.419, C3 1.521, H17 1.099, H18 1.089
C3: C2 1.521, C4 1.514, H19 1.091, H20 1.092
C4: C3 1.514, O5 1.429, H21 1.092, H22 1.095
O5: C4 1.429, C6 1.402
C6: O5 1.402, O7 1.398, H23 1.091, H24 1.090
O7: C6 1.398, C8 1.428
C8: O7 1.428, C9 1.504, H25 1.093, H26 1.088
C9: C8 1.504, C10 1.396, C15 1.392
C10: C9 1.396, C11 1.387, H27 1.083
C11: C10 1.387, C12 1.386, H28 1.079
C12: C11 1.386, F13 1.343, C14 1.381
F13: C12 1.343
C14: C12 1.381, C15 1.393, H29 1.080
C15: C9 1.392, C14 1.393, H30 1.082

Aromatic bonds: C9:C10, C9:C15, C10:C11, C11:C12, C12:C14, C14:C15

SMILES: OCCCOCOCc1ccc(F)cc1

---

{"atoms": ["O", "C", "O", "C", "C", "C", "O", "C", "O", "C", "C", "C", "C", "C", "C", "H", "H", "H", "H", "H", "H", "H", "H", "H", "H", "H", "H"],
 "positions": [[-0.742, 2.908, -0.327], [-0.407, 2.224, 0.596], [-0.789, 2.464, 1.865], [-0.223, 1.493, 2.767], [0.949, 0.874, 2.009], [1.357, -0.515, 2.486], [0.267, -1.391, 2.676], [0.485, 0.973, 0.564], [-0.286, -0.177, 0.239], [-0.413, -0.525, -1.089], [-0.751, -1.854, -1.327], [-0.902, -2.297, -2.632], [-0.711, -1.423, -3.699], [-0.382, -0.099, -3.445], [-0.236, 0.366, -2.139], [0.074, 2.022, 3.667], [-0.982, 0.751, 3.005], [1.813, 1.537, 2.103], [1.849, -0.432, 3.454], [2.082, -0.933, 1.781], [-0.193, -1.434, 1.832], [1.298, 1.092, -0.153], [-0.888, -2.524, -0.49], [-1.162, -3.331, -2.814], [-0.824, -1.772, -4.715], [-0.248, 0.592, -4.264], [-0.033, 1.41, -1.952]]}

Bonds of each atom but hydrogen, with their lengths:
O1: C2 1.197
C2: O1 1.197, O3 1.347, C8 1.537
O3: C2 1.347, C4 1.441
C4: O3 1.441, C5 1.527, H16 1.085, H17 1.088
C5: C4 1.527, C6 1.524, C8 1.521, H18 1.093
C6: C5 1.524, O7 1.411, H19 1.089, H20 1.094
O7: C6 1.411, H21 0.962
C8: C2 1.537, C5 1.521, O9 1.422, H22 1.091
O9: C8 1.422, C10 1.379
C10: O9 1.379, C11 1.392, C15 1.388
C11: C10 1.392, C12 1.386, H23 1.081
C12: C11 1.386, C13 1.392, H24 1.082
C13: C12 1.392, C14 1.388, H25 1.080
C14: C13 1.388, C15 1.394, H26 1.080
C15: C10 1.388, C14 1.394, H27 1.080

Double bond: O1=C2
Aromatic bonds: C10:C11, C10:C15, C11:C12, C12:C13, C13:C14, C14:C15

SMILES: O=C1OC[C@@H](CO)[C@H]1Oc1ccccc1